Conformers of COC(=O)[C@H]1[C@@H](C#Cc2occc2O)CO[C@H]1B(O)O (computed, gas phase, atoms numbered as in the SMILES, hydrogens last, ±0.4 kJ/mol):

conformer	shape	energy above the lowest (kJ/mol)
1	C1-O2-C3-O4 1°; O2-C3-C5-C6 -78°; C12-C13-O14-H28 174°; O16-C17-B18-O19 177°; C17-B18-O19-H32 0°; hydrogen bond O14-H···O4 1.92 Å; hydrogen bond O20-H···O16 2.16 Å	0.00
2	C1-O2-C3-O4 -1°; O2-C3-C5-C6 139°; C12-C13-O14-H28 -175°; O16-C17-B18-O19 -8°; C17-B18-O19-H32 3°; hydrogen bond O14-H···O4 2.00 Å; hydrogen bond O19-H···O16 2.17 Å	4.20
3	C1-O2-C3-O4 0°; O2-C3-C5-C6 -74°; C12-C13-O14-H28 -178°; O16-C17-B18-O19 176°; C17-B18-O19-H32 178°; hydrogen bond O20-H···O16 2.17 Å	6.99
4	C1-O2-C3-O4 0°; O2-C3-C5-C6 -55°; C12-C13-O14-H28 -180°; O16-C17-B18-O19 -9°; C17-B18-O19-H32 2°; hydrogen bond O19-H···O16 2.15 Å	16.49
5	C1-O2-C3-O4 -1°; O2-C3-C5-C6 -80°; C12-C13-O14-H28 174°; O16-C17-B18-O19 -6°; C17-B18-O19-H32 -177°; hydrogen bond O14-H···O4 1.90 Å	18.27